Relaxed molecules: calculated positions (pm); atoms in the order of the SMILES, hydrogens last

CS(=O)(=O)CC(=O)C(=O)COC(F)(F)F:

Angles: C1–S2–O3 109°, C1–S2–O4 108°, C1–S2–C5 105°, O3–S2–O4 120°, O3–S2–C5 108°, O4–S2–C5 106°, S2–C5–C6 108°, C5–C6–O7 124°, C5–C6–C8 116°, O7–C6–C8 120°, C6–C8–O9 120°, C6–C8–C10 115°, O9–C8–C10 125°, C8–C10–O11 112°, C10–O11–C12 115°, O11–C12–F13 113°, O11–C12–F14 112°, O11–C12–F15 108°, F13–C12–F14 107°, F13–C12–F15 109°, F14–C12–F15 109°

22
CS(=O)(=O)CC(=O)C(=O)COC(F)(F)F
C 34.0 66.2 -257.2
S -123.2 56.4 -178.2
O -224.3 90.3 -273.5
O -114.7 126.4 -52.8
C -143.4 -117.6 -135.5
C -126.0 -132.1 13.8
O -213.1 -170.3 87.9
C 12.2 -96.8 68.5
O 110.1 -116.8 1.1
C 13.5 -42.1 209.1
O 145.7 -23.2 256.3
C 194.9 100.8 240.2
F 187.2 143.3 114.0
F 129.5 190.5 314.7
F 321.3 99.8 277.1
H 49.9 172.1 -276.2
H 110.1 27.0 -190.4
H 29.7 11.0 -350.7
H -244.3 -145.5 -164.5
H -69.5 -176.1 -189.7
H -44.6 50.3 210.7
H -35.2 -113.2 275.5

CC(C)[C@H](O)/C=C\CC(=O)O:

Angles: C1–C2–C3 111°, C1–C2–C4 111°, C3–C2–C4 110°, C2–C4–O5 108°, C2–C4–C6 112°, O5–C4–C6 109°, C4–C6–C7 126°, C6–C7–C8 125°, C7–C8–C9 114°, C8–C9–O10 126°, C8–C9–O11 111°, O10–C9–O11 122°

C4 [C@H]: H19, O5, C6 anticlockwise seen from C2
C6=C7 Z: C4 and C8 on the same side

25
CC(C)[C@H](O)/C=C\CC(=O)O
C 58.2 -203.7 -205.3
C -14.7 -72.2 -181.1
C 62.4 44.2 -242.2
C -36.4 -49.4 -32.2
O -108.4 -160.7 19.2
C -114.3 75.9 -4.3
C -88.9 164.0 92.6
C 26.1 156.1 189.0
C 8.8 50.0 295.1
O -56.8 -50.5 285.6
O 80.7 78.4 405.2
H 3.3 -287.4 -163.0
H 71.8 -220.8 -312.0
H 157.2 -201.0 -159.1
H -113.7 -77.8 -227.2
H 78.1 27.9 -348.8
H 10.2 139.0 -229.7
H 160.7 53.4 -195.4
H 62.2 -44.0 15.9
H -117.7 -144.9 113.9
H -202.8 90.0 -65.4
H -157.1 246.8 106.8
H 42.8 251.3 238.9
H 119.4 131.4 138.0
H 68.5 4.2 465.7